## Enthalpies of isomers (calculated, gas phase, 298.15 K)

### C9H7NO3 (±2 kJ/mol)

| isomer | ΔH relative to the lowest isomer listed (kJ/mol) |
| --- | --- |
| O=C1C[C@H](c2ccncc2)C(=O)O1 | 0.0 |
| N#Cc1ccc([C@H]2OCOO2)cc1 | 362.4 |

### C8H9NO3 (±0.9 kJ/mol)

| isomer | ΔH relative to the lowest isomer listed (kJ/mol) |
| --- | --- |
| C#C/C=N\OC(=O)CCC(C)=O | 0.0 |
| C#C/C=N/OC(=O)CCC(C)=O | 0.0 |

### C13H20N2OS2 (±1.2 kJ/mol)

| isomer | ΔH relative to the lowest isomer listed (kJ/mol) |
| --- | --- |
| ON[C@H]1C[C@@H](SCNCc2ccccc2)CCS1 | 0.0 |
| ON[C@H]1C[C@H](SCNCc2ccccc2)CCS1 | 4.5 |

### C13H15NO3 (±1.1 kJ/mol)

| isomer | ΔH relative to the lowest isomer listed (kJ/mol) |
| --- | --- |
| O=C[C@@H]1CC[C@@H](c2ccc([N+](=O)[O-])cc2)CC1 | 0.0 |
| O=C[C@@H]1CC[C@H](c2ccc([N+](=O)[O-])cc2)CC1 | 0.3 |

### C4H9F3OSi (±1.7 kJ/mol)

| isomer | ΔH relative to the lowest isomer listed (kJ/mol) |
| --- | --- |
| CC[SiH2]OCC(F)(F)F | 0.0 |
| FC(F)(F)OCCC[SiH3] | 113.9 |

### C9H12O5 (±1 kJ/mol)

| isomer | ΔH relative to the lowest isomer listed (kJ/mol) |
| --- | --- |
| COC(=O)[C@H]1CCC(=O)[C@H](C(=O)O)C1 | 0.0 |
| COC(=O)[C@H]1CCC(=O)[C@@H](C(=O)O)C1 | 0.9 |